# Vibrations, computed (isolated molecules, harmonic)

## O=C=C([SiH3])CF, C3H5FOSi

Frequencies (harmonic, cm-1): 61, 99, 124, 150, 220, 439, 559, 582, 645, 687, 735, 942, 952, 980, 991, 1025, 1159, 1270, 1367, 1405, 1521, 2178, 2255, 2268, 2272, 3067, 3124
Zero-point energy: 44.4 kcal/mol
Entropy at 298.15 K (vibrations below 60 cm^-1 counted as 60): 363.2 J/(mol K)
Rotational constants (GHz): 2.829, 2.392, 1.408

## O=C=C([SiH3])COc1ccccc1, C9H10O2Si

Frequencies (harmonic, cm-1): 20, 31, 66, 107, 131, 136, 181, 244, 304, 371, 419, 494, 517, 545, 564, 590, 623, 643, 683, 704, 728, 764, 794, 832, 900, 940, 950, 978, 979, 997, 1004, 1014, 1042, 1063, 1105, 1133, 1171, 1194, 1246, 1284, 1329, 1357, 1372, 1401, 1490, 1518, 1532, 1638, 1651, 2170, 2253, 2264, 2267, 3048, 3115, 3186, 3192, 3206, 3213, 3220
Zero-point energy: 102.8 kcal/mol
Entropy at 298.15 K (vibrations below 60 cm^-1 counted as 60): 456.6 J/(mol K)
Rotational constants (GHz): 1.316, 0.528, 0.449